**Conformers (computed, isolated molecules, atoms numbered as in the SMILES, hydrogens last, ±0.4 kJ/mol)**

O=C(C[C@@H]1CO1)/N=C\OC(F)(F)F

conformer  shape                                                                                       ΔE (kJ/mol)
1          O1-C2-C3-C4 164°; C2-C3-C4-C5 145°; O1-C2-N7-C8 96°; N7-C8-O9-C10 178°; C8-O9-C10-F11 62°   0.00
2          O1-C2-C3-C4 -2°; C2-C3-C4-C5 -94°; O1-C2-N7-C8 90°; N7-C8-O9-C10 -180°; C8-O9-C10-F11 60°   0.61
3          O1-C2-C3-C4 -93°; C2-C3-C4-C5 27°; O1-C2-N7-C8 69°; N7-C8-O9-C10 173°; C8-O9-C10-F11 -178°  1.18

O=C(C[C@@H]1CO1)/N=C/c1ccc(C(F)(F)F)cc1

conformer  shape                                                                                           ΔE (kJ/mol)
1          O1-C2-C3-C4 -143°; C2-C3-C4-C5 132°; O1-C2-N7-C8 57°; N7-C8-C9-C10 -178°; C11-C12-C13-F14 122°  0.00
2          O1-C2-C3-C4 20°; C2-C3-C4-C5 150°; O1-C2-N7-C8 -47°; N7-C8-C9-C10 -1°; C11-C12-C13-F14 -168°    0.25
3          O1-C2-C3-C4 -8°; C2-C3-C4-C5 -97°; O1-C2-N7-C8 41°; N7-C8-C9-C10 179°; C11-C12-C13-F14 106°     0.75
4          O1-C2-C3-C4 2°; C2-C3-C4-C5 -95°; O1-C2-N7-C8 -44°; N7-C8-C9-C10 179°; C11-C12-C13-F14 121°     0.92

O=C(C[C@@H]1CO1)/N=C\c1ccc(C(F)(F)F)cc1

conformer  shape                                                                                          ΔE (kJ/mol)
1          O1-C2-C3-C4 22°; C2-C3-C4-C5 147°; O1-C2-N7-C8 -94°; N7-C8-C9-C10 4°; C11-C12-C13-F14 -136°    0.00
2          O1-C2-C3-C4 169°; C2-C3-C4-C5 145°; O1-C2-N7-C8 97°; N7-C8-C9-C10 148°; C11-C12-C13-F14 -45°   3.82
3          O1-C2-C3-C4 -15°; C2-C3-C4-C5 -96°; O1-C2-N7-C8 97°; N7-C8-C9-C10 158°; C11-C12-C13-F14 63°    4.11
4          O1-C2-C3-C4 -154°; C2-C3-C4-C5 142°; O1-C2-N7-C8 66°; N7-C8-C9-C10 -154°; C11-C12-C13-F14 18°  4.36
5          O1-C2-C3-C4 7°; C2-C3-C4-C5 -94°; O1-C2-N7-C8 -97°; N7-C8-C9-C10 26°; C11-C12-C13-F14 34°      5.54